Acidities (computed, gas phase, 298.15 K, from a machine-learned potential, ±0.5 kcal/mol)

**C#CCNCOC(C)=O**

| ion formed | atom | deprotonation enthalpy (kcal/mol) |
| --- | --- | --- |
| C#CCNCOC([CH2-])=O | C | 365.7 |
| [C-]#CCNCOC(C)=O | C | 370.8 |

**C#CCNCS**

| ion formed | atom | deprotonation enthalpy (kcal/mol) |
| --- | --- | --- |
| C#CCNC[S-] | S | 347.4 |
| [C-]#CCNCS | C | 370.3 |

**C#CCNCS(C)(=O)=O**

| ion formed | atom | deprotonation enthalpy (kcal/mol) |
| --- | --- | --- |
| C#CCNCS([CH2-])(=O)=O | C | 360.6 |
| C#CC[N-]CS(C)(=O)=O | N | 361.9 |
| C#CCN[CH-]S(C)(=O)=O | C | 366.0 |
| [C-]#CCNCS(C)(=O)=O | C | 367.2 |

**C#CCNCSC**

| ion formed | atom | deprotonation enthalpy (kcal/mol) |
| --- | --- | --- |
| [C-]#CCNCSC | C | 373.8 |